## Geometry, calculated (isolated molecules, Å, at the energy minimum)

29
C8H8F3N7O2S
H 2.475 1.413 0.899
H -2.037 -4.025 -0.063
H -2.833 0.812 2.237
H -0.459 -4.878 -0.179
C 0.256 3.054 -0.146
C 1.623 2.985 -0.306
C -1.209 -4.299 -0.709
H 2.861 4.549 -1.017
C 0.158 -1.965 0.157
N 0.868 4.986 -0.915
H -1.550 -4.832 -1.595
N -0.232 0.877 0.617
C -2.294 -0.026 1.834
H -1.716 2.333 0.392
C -1.132 -0.052 1.101
F 0.887 -2.826 0.915
F 3.864 2.453 -0.097
N -0.886 -1.380 0.927
C 2.620 1.907 -0.058
F 2.561 0.973 -1.035
O -1.439 -1.969 -1.890
C -0.667 2.046 0.324
N -2.699 -1.306 2.049
N 1.947 4.198 -0.783
H 0.788 -1.165 -0.232
N -0.161 4.294 -0.532
N -1.862 -2.125 1.489
S -0.453 -2.837 -1.326
O 0.720 -3.195 -2.059

Structure: CS(=O)(=O)[C@H](F)n1nncc1/N=C/c1nn[nH]c1C(F)F